Calculated positions (Å) and forces (meV/Å, ±9), distorted molecules. Atoms in the order of the SMILES, hydrogens last

Cc1ccc(CC(=O)CO)cc1:

Energy above the relaxed shape: 1484 meV

atom,x (Å),y (Å),z (Å),Fx (meV/Å),Fy (meV/Å),Fz (meV/Å)
C1,-3.678,-0.863,-0.592,-3122,-1332,697
C2,-2.260,-0.822,-0.373,3079,653,-3516
C3,-1.319,-0.661,-1.547,-5054,-901,5643
C4,-0.044,-0.614,-1.305,3893,372,238
C5,0.558,-0.649,-0.034,-1565,-254,1787
C6,2.071,-0.489,0.164,-665,-2515,738
C7,2.306,0.781,0.911,1276,-1002,1944
O8,2.486,0.792,2.147,-592,525,-2485
C9,2.432,1.995,0.060,1349,-732,656
O10,2.617,3.113,0.800,277,494,4066
C11,-0.338,-0.807,1.086,2173,398,-258
C12,-1.725,-0.913,0.855,1514,226,1322
H13,-4.071,-1.895,-0.261,383,1420,-478
H14,-4.239,-0.122,0.052,557,-645,-887
H15,-3.952,-0.769,-1.648,-31,234,322
H16,-1.794,-0.654,-2.432,-1022,192,-3218
H17,0.561,-0.504,-2.166,1043,78,-658
H18,2.413,-1.391,0.821,-337,1692,-1176
H19,2.550,-0.556,-0.833,-59,324,674
H20,1.583,2.051,-0.539,-1631,189,-1288
H21,3.302,1.835,-0.583,42,-276,-254
H22,2.688,2.754,1.793,-186,1155,-2872
H23,0.125,-0.780,2.137,-972,-183,-1685
H24,-2.386,-1.009,1.683,-348,-114,688

C[S@](=O)[C@H](C(=O)O)c1ccccc1:

Energy above the relaxed shape: 411 meV

atom,x (Å),y (Å),z (Å),Fx (meV/Å),Fy (meV/Å),Fz (meV/Å)
C1,1.864,-0.717,-1.494,71,-47,27
S2,2.196,0.133,0.050,-599,202,-279
O3,3.350,-0.587,0.681,265,-675,471
C4,0.709,-0.400,0.994,-11,19,30
C5,0.608,-1.926,1.124,770,-338,99
O6,-0.440,-2.509,1.076,-320,34,-47
O7,1.758,-2.558,1.339,2333,2272,-339
C8,-0.492,0.325,0.458,55,36,-35
C9,-0.724,1.628,0.896,-4,60,5
C10,-1.776,2.376,0.379,-1,-11,1
C11,-2.608,1.823,-0.588,30,-20,14
C12,-2.383,0.523,-1.029,8,13,29
C13,-1.333,-0.226,-0.511,-20,8,-36
H14,1.743,-1.784,-1.310,-1,33,28
H15,2.738,-0.541,-2.116,10,7,-27
H16,0.980,-0.286,-1.956,-8,20,20
H17,0.954,-0.021,1.990,-12,15,24
H18,2.675,-1.815,1.216,-2538,-1613,20
H19,-0.076,2.061,1.648,-15,-9,-12
H20,-1.944,3.383,0.732,-3,5,4
H21,-3.428,2.399,-0.991,-14,9,-6
H22,-3.034,0.085,-1.772,-3,-10,-4
H23,-1.185,-1.243,-0.840,7,-11,14

C=C[C@H](C)OC(=O)CC(F)(F)F:

Energy above the relaxed shape: 10940 meV

atom,x (Å),y (Å),z (Å),Fx (meV/Å),Fy (meV/Å),Fz (meV/Å)
C1,0.098,1.885,2.258,5422,2766,917
C2,0.548,0.640,2.032,-1093,-439,332
C3,-0.470,-0.259,1.221,-9505,9509,24807
C4,-0.652,-1.525,2.130,-7099,1250,3620
O5,0.037,-0.745,0.396,11894,-8744,-26873
C6,-0.098,0.177,-0.910,5404,-10388,-1528
O7,-0.808,0.974,-1.197,-5622,7118,958
C8,0.526,-0.588,-2.171,6665,13121,6506
C9,0.262,0.228,-3.375,-4101,-7570,-922
F10,0.629,1.388,-3.369,1054,4317,-1174
F11,0.758,-0.621,-4.311,1824,1395,-1414
F12,-1.136,0.005,-3.778,1606,1951,1389
H13,-0.697,2.563,1.852,509,-1543,466
H14,1.116,2.496,2.656,-3211,-793,-517
H15,1.607,0.140,2.411,-2931,1576,-1058
H16,-1.389,0.354,1.097,-92,-341,10
H17,0.224,-2.035,2.401,1134,-496,26
H18,-1.328,-1.182,3.330,2211,-1004,-3439
H19,-1.482,-2.169,1.621,1836,706,859
H20,0.346,-1.418,-2.443,-2553,-11418,-2068
H21,1.779,-0.409,-1.952,-3349,-974,-897

COBCCCO:

Energy above the relaxed shape: 4098 meV

atom,x (Å),y (Å),z (Å),Fx (meV/Å),Fy (meV/Å),Fz (meV/Å)
C1,2.322,1.254,-1.153,-8660,2266,-7107
O2,1.107,0.349,-1.259,1721,-2799,4069
B3,0.979,-0.569,-0.065,2181,4252,-1424
C4,-0.198,-1.467,-0.015,-2511,-1534,-1740
C5,-1.584,-0.756,-0.159,931,1207,-220
C6,-1.637,0.277,1.072,-11953,-10113,-2198
O7,-0.606,0.932,1.076,5877,6733,4629
H8,2.918,1.105,-0.431,3997,-1153,5500
H9,1.636,2.223,-1.154,2626,-1238,322
H10,2.749,1.114,-2.147,446,419,349
H11,1.764,-0.423,0.937,-536,-267,-1572
H12,-0.124,-2.238,-0.804,31,401,-117
H13,-0.280,-2.060,0.836,259,-885,1880
H14,-1.461,-0.138,-1.116,-945,-905,1116
H15,-2.440,-1.499,-0.132,954,1140,-274
H16,-2.786,0.750,0.935,2904,-236,634
H17,-1.792,-0.563,1.989,428,2239,-1514
H18,-0.782,1.256,2.043,2252,475,-2332

CC(C)(C)[C@H]1COC(=O)[C@H]1Cl:

Energy above the relaxed shape: 1470 meV

atom,x (Å),y (Å),z (Å),Fx (meV/Å),Fy (meV/Å),Fz (meV/Å)
C1,-1.868,-0.471,-0.273,4737,-2826,159
C2,-0.570,0.453,-0.433,-3713,986,1264
C3,-0.324,0.665,-1.867,-94,-2546,-1995
C4,-1.055,1.825,0.100,-788,-1290,2263
C5,0.662,0.078,0.337,-101,-955,-80
C6,0.488,-0.415,1.745,-3055,-3298,1909
O7,1.753,-1.015,2.136,-2175,1116,579
C8,2.401,-1.325,1.040,1539,860,-1063
O9,3.537,-1.666,1.113,901,-840,-615
C10,1.598,-0.977,-0.237,-1802,-1366,3955
Cl11,0.847,-2.537,-0.647,-204,-78,-401
H12,-2.635,-0.140,-0.855,-2093,1238,-1441
H13,-2.143,-0.629,0.747,-322,186,598
H14,-1.561,-1.506,-0.678,-704,1417,607
H15,-1.237,0.991,-2.430,1040,41,581
H16,0.532,1.271,-1.974,712,1339,-542
H17,0.007,-0.317,-2.328,-546,881,246
H18,-1.970,2.136,-0.351,-672,14,-689
H19,-1.349,1.737,1.207,813,335,-1345
H20,-0.353,2.593,-0.080,962,863,151
H21,1.276,0.965,0.414,352,440,-98
H22,-0.366,-1.331,1.908,2238,2230,-1073
H23,0.107,0.265,2.508,823,397,-239
H24,2.163,-0.647,-0.995,2155,858,-2732

CC(=O)C/C=C\c1cccc(-c2ccncc2)c1:

Energy above the relaxed shape: 1404 meV

atom,x (Å),y (Å),z (Å),Fx (meV/Å),Fy (meV/Å),Fz (meV/Å)
C1,0.121,-4.127,-1.816,-2,-29,-2
C2,-0.177,-2.721,-1.371,34,-12,-52
O3,-0.768,-2.486,-0.341,-31,14,54
C4,0.314,-1.601,-2.278,0,-1,-13
C5,1.795,-1.406,-2.110,43,-10,-9
C6,2.414,-0.465,-1.379,-111,-118,-8
C7,1.832,0.610,-0.563,201,-854,-455
C8,2.554,1.802,-0.436,611,-4441,-2325
C9,1.939,2.674,0.294,6146,10071,983
C10,0.827,2.736,0.958,-4370,-1679,1741
C11,0.099,1.549,0.866,-887,-302,367
C12,-1.200,1.397,1.559,-41,-102,-16
C13,-1.652,0.155,2.005,-46,1,15
C14,-2.882,0.069,2.643,0,-32,9
N15,-3.685,1.112,2.868,-2,16,6
C16,-3.249,2.298,2.438,6,19,-10
C17,-2.037,2.491,1.788,28,-17,-2
C18,0.614,0.491,0.112,-16,-10,-12
H19,-0.517,-4.369,-2.668,12,8,6
H20,1.155,-4.215,-2.149,-8,7,1
H21,-0.076,-4.825,-1.009,-5,8,-7
H22,0.114,-1.880,-3.315,-2,-7,6
H23,-0.238,-0.695,-2.042,3,5,5
H24,2.428,-2.098,-2.653,-11,8,0
H25,3.497,-0.457,-1.425,2,4,-1
H26,3.509,1.899,-0.935,-101,334,198
H27,2.620,3.772,0.402,-1823,-2938,-290
H28,0.456,3.552,1.561,366,65,-181
H29,-1.063,-0.739,1.862,11,-16,-5
H30,-3.241,-0.891,2.993,5,11,-3
H31,-3.906,3.140,2.614,-5,-4,4
H32,-1.767,3.480,1.447,-6,5,-5
H33,0.060,-0.434,0.064,-4,-8,-1